Enthalpies of homolysis (computed, gas phase, 298.15 K, ±0.02 eV)

CC(C)CC(C)C(N)=O

| bond | radicals formed | enthalpy of homolysis (eV) |
| --- | --- | --- |
| N-H | CC(C)CC(C)C([NH])=O + hydrogen atom ([H]) | 4.857 |
| C-H | [CH2]C(CC(C)C)C(N)=O + hydrogen atom ([H]) | 4.425 |
| C-H | [CH2]C(C)CC(C)C(N)=O + hydrogen atom ([H]) | 4.404 |
| C-H | CC(C)[CH]C(C)C(N)=O + hydrogen atom ([H]) | 4.327 |
| C-N | CC(C)CC(C)[C]=O + amino radical ([NH2]) | 4.268 |
| C-H | C[C](C)CC(C)C(N)=O + hydrogen atom ([H]) | 4.197 |
| C-H | C[C](CC(C)C)C(N)=O + hydrogen atom ([H]) | 3.952 |
| C-C | isopropyl radical (C[CH]C) + [CH2]C(C)C(N)=O | 3.835 |
| C-C | methyl radical ([CH3]) + C[CH]CC(C)C(N)=O | 3.831 |
| C-C | C[CH]CC(C)C + N[C]=O | 3.719 |
| C-C | CC(C)C[CH]C(N)=O + methyl radical ([CH3]) | 3.601 |
| C-C | [CH2]C(C)C + C[CH]C(N)=O | 3.582 |

C=CCC(=O)Nc1cccc(C#N)c1

| bond | radicals formed | enthalpy of homolysis (eV) |
| --- | --- | --- |
| C-C | C=CCC(=O)Nc1c[c]ccc1 + [C]#N | 5.793 |
| C-H | C=CCC(=O)Nc1cc[c]c(C#N)c1 + hydrogen atom ([H]) | 4.998 |
| C-H | C=CCC(=O)Nc1[c]c(C#N)ccc1 + hydrogen atom ([H]) | 4.984 |
| C-H | C=CCC(=O)Nc1[c]ccc(C#N)c1 + hydrogen atom ([H]) | 4.925 |
| C-H | C=CCC(=O)Nc1c[c]cc(C#N)c1 + hydrogen atom ([H]) | 4.912 |
| C-N | C=CCC([NH])=O + N#Cc1c[c]ccc1 | 4.879 |
| C-H | [CH]=CCC(=O)Nc1cccc(C#N)c1 + hydrogen atom ([H]) | 4.857 |
| C-H | C=[C]CC(=O)Nc1cccc(C#N)c1 + hydrogen atom ([H]) | 4.698 |
| N-H | C=CCC(=O)[N]c1cccc(C#N)c1 + hydrogen atom ([H]) | 4.305 |
| C-C | vinyl radical ([CH]=C) + [CH2]C(=O)Nc1cccc(C#N)c1 | 4.224 |
| C-H | C=C[CH]C(=O)Nc1cccc(C#N)c1 + hydrogen atom ([H]) | 3.747 |
| C-N | C=CC[C]=O + N#Cc1cccc([NH])c1 | 3.723 |
| C-C | allyl radical ([CH2]C=C) + N#Cc1cccc(N[C]=O)c1 | 3.224 |